**Calculated reaction energies (gas phase, 298.15 K, ±0.4 to 0.9 kcal/mol)**

reaction: type; reaction enthalpy (kcal/mol); Gibbs energy of reaction (kcal/mol)
- CCCCCCC(F)(F)F + chlorine, ClCl = CC(Cl)CCCCC(F)(F)F + hydrogen chloride, Cl: chlorination of a saturated carbon; -32.0; -30.9
- CCCCCCC(F)(F)F + methane, C = butane, CCCC + CCCC(F)(F)F: exchange of groups with methane; 2.8; 1.1
- CCCCCCC(F)(F)F + chlorine, ClCl = CCCCC(Cl)CC(F)(F)F + hydrogen chloride, Cl: chlorination of a saturated carbon; -28.6; -27.7
- CCCCCCC(F)(F)F + methane, C = propane, CCC + CCCCC(F)(F)F: exchange of groups with methane; 2.7; 1.1
- Nc1ncccc1-c1ccc(F)cc1 + chlorine, ClCl = Nc1nccc(Cl)c1-c1ccc(F)cc1 + hydrogen chloride, Cl: chlorination of the aromatic ring; -28.8; -28.3
- Nc1ncccc1-c1ccc(F)cc1 + nitric acid, O[N+](=O)[O-] = Nc1ncc([N+](=O)[O-])cc1-c1ccc(F)cc1 + water, O: nitration of the aromatic ring with nitric acid; -30.5; -29.1
- Nc1ncccc1-c1ccc(F)cc1 + chlorine, ClCl = Nc1ncccc1-c1ccc(F)cc1Cl + hydrogen chloride, Cl: chlorination of the aromatic ring; -27.8; -27.2
- Nc1ncccc1-c1ccc(F)cc1 + nitric acid, O[N+](=O)[O-] = Nc1nccc([N+](=O)[O-])c1-c1ccc(F)cc1 + water, O: nitration of the aromatic ring with nitric acid; -25.0; -23.9
- OCC(S)CO + chlorine, ClCl = OCC(S)(Cl)CO + hydrogen chloride, Cl: chlorination of a saturated carbon; -29.3; -29.0
- OCC(S)CO + methane, C = CC(S)CO + methanol, CO: exchange of groups with methane; 6.6; 3.8
- OCC(S)CO + methane, C = ethanol, CCO + OCCS: exchange of groups with methane; 6.0; 3.0
- OCC(S)CO = C=C(S)CO + water, O: loss of water; 9.4; -2.6
- OCC(S)CO + chlorine, ClCl = OCC(S)C(O)Cl + hydrogen chloride, Cl: chlorination of a saturated carbon; -33.9; -33.2
- OCC(S)CO = O=CC(S)CO + hydrogen, [H][H]: loss of hydrogen from the alcohol; 18.1; 9.0